Computed enthalpies of isomers (isolated molecules, 298.15 K):

C6H8O3 (±0.8 kJ/mol)

| isomer | relative enthalpy (kJ/mol) |
| --- | --- |
| C=C/C=C(\O)CC(=O)O | 0 |
| C=C/C=C(/O)CC(=O)O | 6 |

C12H10O2 (±3 kJ/mol)

| isomer | relative enthalpy (kJ/mol) |
| --- | --- |
| O=CCc1cccc(-c2ccco2)c1 | 0 |
| C#C/C=C/c1cccc(OC(C)=O)c1 | 106 |

C4H6FNO2 (±0.8 kJ/mol)

| isomer | relative enthalpy (kJ/mol) |
| --- | --- |
| O=C1N[C@H](CO)[C@H]1F | 0 |
| O=C1N[C@H](CO)[C@@H]1F | 0 |